## Isomers (computed, gas phase, 298.15 K)

### C18H32N2O2 (±0.04 eV)

isomer	ΔH relative to the lowest isomer listed (eV)
C[C@@H]1CCC[C@@H](OC[C@@]23CC[C@@H](/C=N\O)[C@@H]2CCCN3)CC1	0.533
C(=N/[C@@H]1OCCC[C@H]1OC1CCCCC1)/[C@@H]1CCCNCC1	0.000

### C11H11NO3 (±0.011 eV)

isomer	ΔH relative to the lowest isomer listed (eV)
O=C1N[C@@H](C(=O)O)[C@H]1Cc1ccccc1	0.064
O=C(O)[C@H]1NC(=O)[C@@H]1Cc1ccccc1	0.000

### C6H13BO4 (±0.009 eV)

isomer	ΔH relative to the lowest isomer listed (eV)
OC[C@@H]1COC[C@H](B(O)O)C1	0.085
OC[C@@H]1COC[C@@H](B(O)O)C1	0.000

### C10H12N2O2 (±0.01 eV)

isomer	ΔH relative to the lowest isomer listed (eV)
N#CC[C@@H](O)[C@H](O)c1ccc(N)cc1	0.000
N#CC[C@@H](O)[C@@H](O)c1ccc(N)cc1	0.027

### C7H9F3O (±0.009 eV)

isomer	ΔH relative to the lowest isomer listed (eV)
O=C[C@@H]1CCC[C@@H]1C(F)(F)F	0.149
O=C[C@@H]1CCC[C@H]1C(F)(F)F	0.000

### C5H11BrO3S (±0.02 eV)

isomer	ΔH relative to the lowest isomer listed (eV)
COC[C@@H](Br)CS(C)(=O)=O	0.452
CS(=O)(=O)[C@@H](CBr)CCO	0.000
COC(Br)(C[S@@](C)=O)OC	1.079
CS(=O)(=O)[C@@H](Br)CCCO	0.059
CO[C@@H](Br)CCS(C)(=O)=O	0.188